Conformers of CC(=O)O/N=C\C(F)(F)F (calculated, gas phase, atoms numbered as in the SMILES, hydrogens last, ±0.4 kJ/mol)

{"conformer": "1", "shape": "C1-C2-O4-N5 179°; C2-O4-N5-C6 178°; N5-C6-C7-F8 -179°", "delta_e_kj_per_mol": 0.0}
{"conformer": "2", "shape": "C1-C2-O4-N5 0°; C2-O4-N5-C6 -179°; N5-C6-C7-F8 -62°", "delta_e_kj_per_mol": 3.5}